Computed enthalpies of isomers of C14H20O2 (gas phase, 298.15 K, ±0.3 kcal/mol)

{"isomer": "O[C@@H](c1ccco1)[C@@H]1CCC[C@H]2CCC[C@@H]21", "enthalpy_above_the_lowest_of_these_kcal_per_mol": 7.7}
{"isomer": "O[C@@H](c1ccco1)[C@@H]1CCC[C@H]2CCC[C@H]21", "enthalpy_above_the_lowest_of_these_kcal_per_mol": 1.5}
{"isomer": "O[C@@H](c1ccco1)[C@@H]1CCC[C@@H]2CCC[C@@H]21", "enthalpy_above_the_lowest_of_these_kcal_per_mol": 0.6}
{"isomer": "O[C@@H](c1ccco1)[C@H]1CCC[C@H]2CCC[C@@H]21", "enthalpy_above_the_lowest_of_these_kcal_per_mol": 0.0}